Bonds broken and formed (computed, gas phase, 298.15 K, bond dissociation enthalpies in kJ/mol, ±2 kJ/mol)

CC(=O)C1CCCC(Cl)N1 + OO → CO + O=C(O)C1CCCC(Cl)N1
Broken: C-C in CC(=O)C1CCCC(Cl)N1 358.9, O-O in OO 209.5
Formed: C-O in CO 384.1, C-O in O=C(O)C1CCCC(Cl)N1 459.0
ΔH = 568.4 - 843.1 = -274.7 kJ/mol

CC(C)(C)CC(=O)CCN + [H][H] → NCCC=O + CC(C)(C)C
Broken: C-C in CC(C)(C)CC(=O)CCN 351.3, H-H in [H][H] 435.4
Formed: C-H in NCCC=O 375.1, C-H in CC(C)(C)C 428.9
ΔH = 786.7 - 804.0 = -17.3 kJ/mol

COCC(=O)OCSC + [H][H] → CO + CSCOC(C)=O
Broken: O-C in COCC(=O)OCSC 329.3, H-H in [H][H] 435.4
Formed: O-H in CO 438.1, C-H in CSCOC(C)=O 412.3
ΔH = 764.7 - 850.4 = -85.7 kJ/mol